# Computed heats of reaction (gas phase, 298.15 K, from a machine-learned potential, ±0.7 kcal/mol)

{"reaction": "CC(=O)Oc1ccc2cc(C(N)=O)oc2c1 + ClCl → CC(=O)Oc1ccc2c(Cl)c(C(N)=O)oc2c1 + Cl", "type": "chlorination of the aromatic ring", "delta_h_kcal_per_mol": -24.6}
{"reaction": "CC(=O)Oc1ccc2cc(C(N)=O)oc2c1 + ClCl → CC(=O)Oc1cc2oc(C(N)=O)cc2cc1Cl + Cl", "type": "chlorination of the aromatic ring", "delta_h_kcal_per_mol": -27.6}
{"reaction": "CN(C)CNC(=O)CC(N)=O + O → CN(C)CNC(=O)CC(=O)O + N", "type": "hydrolysis of the C(=O)-N bond", "delta_h_kcal_per_mol": 2.6}
{"reaction": "CN(C)CNC(=O)CC(N)=O + C → CC(=O)NCN(C)C + CC(N)=O", "type": "exchange of groups with methane", "delta_h_kcal_per_mol": 4.7}
{"reaction": "OCC=CCS + C=CC=C → OCC1CC=CCC1CS", "type": "Diels-Alder reaction with 1,3-butadiene", "delta_h_kcal_per_mol": -39.4}
{"reaction": "OCC=CCS + ClCl → OC(Cl)C=CCS + Cl", "type": "chlorination of a saturated carbon", "delta_h_kcal_per_mol": -33.2}
{"reaction": "C#CCC(C)(C)C(C)C + C → C#C + CCC(C)(C)C(C)C", "type": "exchange of groups with methane", "delta_h_kcal_per_mol": 9.1}
{"reaction": "C#CCC(C)(C)C(C)C + ClCl → C#CC(Cl)C(C)(C)C(C)C + Cl", "type": "chlorination of a saturated carbon", "delta_h_kcal_per_mol": -26.3}
{"reaction": "OC1CCCC(O)N1 + ClCl → OC1CCCC(O)(Cl)N1 + Cl", "type": "chlorination of a saturated carbon", "delta_h_kcal_per_mol": -34.7}
{"reaction": "OC1CCCC(O)N1 + ClCl → OC1CC(Cl)CC(O)N1 + Cl", "type": "chlorination of a saturated carbon", "delta_h_kcal_per_mol": -32.3}
{"reaction": "Nc1ccc2nc(C(F)(F)F)[nH]c2c1 + O[N+](=O)[O-] → Nc1cc([N+](=O)[O-])c2nc(C(F)(F)F)[nH]c2c1 + O", "type": "nitration of the aromatic ring with nitric acid", "delta_h_kcal_per_mol": -24.7}
{"reaction": "Nc1ccc2nc(C(F)(F)F)[nH]c2c1 + O[N+](=O)[O-] → Nc1ccc2nc(C(F)(F)F)[nH]c2c1[N+](=O)[O-] + O", "type": "nitration of the aromatic ring with nitric acid", "delta_h_kcal_per_mol": -35.3}